Geometry, calculated (gas phase, Å, at the energy minimum)

19
C8H8N2O
H -0.713 -3.157 -2.185
H -0.827 2.942 0.220
C 0.363 -1.868 1.252
C 0.310 0.472 0.991
N -0.080 0.331 -0.277
H 0.832 2.918 -0.315
C 0.203 3.005 0.569
C -0.232 -0.922 -0.726
C 0.489 1.876 1.513
N -0.025 -2.035 -0.009
H 0.380 3.947 1.077
H 0.529 -2.771 1.826
C -0.860 -2.233 -2.723
H -1.171 -2.280 -3.756
H 0.864 -0.472 2.841
C 0.550 -0.615 1.819
H -0.803 -0.123 -2.649
O 0.850 2.042 2.658
C -0.660 -1.057 -2.124
SMILES: C=Cc1nccc(C(C)=O)n1

15
C3H5BBrN3O2
C 0.159 -1.424 -2.079
H 0.395 -1.440 -3.128
Br -0.896 -3.000 1.320
H 0.625 1.502 -1.104
H 0.460 3.375 1.682
N 0.197 -0.305 -1.376
C -0.380 -2.034 -0.173
H 0.301 -0.223 1.833
C -0.265 0.199 1.002
B 0.228 1.695 0.756
N -0.155 -0.711 -0.129
O 0.170 2.479 1.867
O 0.662 2.190 -0.419
N -0.194 -2.528 -1.378
H -1.308 0.226 1.326
SMILES: OB(O)Cn1ncnc1Br

20
C6H9Br2NOS
N -2.684 0.610 -0.611
H -1.275 -1.558 0.044
H 0.837 1.332 1.327
H -0.187 0.160 -1.290
S 2.355 -1.163 0.784
H 0.708 -2.824 0.807
H 3.074 0.997 0.266
H 2.313 0.252 -1.140
H -3.534 1.142 -0.580
C -0.296 0.358 -0.217
C 0.822 -1.891 0.264
H -2.604 -0.123 -1.290
Br 0.846 -2.458 -1.643
H 0.906 2.119 -0.236
Br -0.799 -0.867 2.344
C -1.578 1.162 -0.037
O -1.615 2.203 0.584
C 0.915 1.147 0.257
C 2.211 0.423 -0.068
C -0.416 -1.020 0.435
SMILES: NC(=O)[C@H]1CCS[C@H](Br)[C@H]1Br